# Calculated reaction energies (gas phase, 298.15 K, from a machine-learned potential, ±0.02 eV)

| reaction | type | heat of reaction (eV) | Gibbs energy of reaction (eV) |
| --- | --- | --- | --- |
| C=[N+]=[N-] (diazomethane) + CCS(C)(=O)=O = CS(=O)(=O)CC=[N+]=[N-] + C (methane) | reverse of the exchange of groups with methane | -0.098 | -0.041 |
| CS(=O)(=O)C(Cl)C=[N+]=[N-] + Cl (hydrogen chloride) = CS(=O)(=O)CC=[N+]=[N-] + ClCl (chlorine) | reverse of the chlorination of a saturated carbon | 1.071 | 1.041 |
| CSC(C)O + N#N (nitrogen) = CSC(C)=[N+]=[N-] + O (water) | reverse of the exchange of diazo nitrogen for water | 2.601 | 2.530 |
| CC(=[N+]=[N-])S(C)=O + O (water) = CSC(C)=[N+]=[N-] + OO (hydrogen peroxide) | reverse of the oxidation of the sulfur atom with hydrogen peroxide | 2.195 | 2.117 |
| N#Cc1ccc(CC=[N+]=[N-])cc1[N+](=O)[O-] + O (water) = N#Cc1ccc(CC=[N+]=[N-])cc1 + O[N+](=O)[O-] (nitric acid) | reverse of the nitration of the aromatic ring with nitric acid | 1.018 | 0.948 |
| [N-]=[N+]=CCc1ccc(C(N)=O)cc1 = N#Cc1ccc(CC=[N+]=[N-])cc1 + O (water) | reverse of the addition of water to the C≡N bond | 0.752 | 0.261 |
| [N-]=[N+]=CC(Cl)B(O)O + Cl (hydrogen chloride) = [N-]=[N+]=CCB(O)O + ClCl (chlorine) | reverse of the chlorination of a saturated carbon | 1.297 | 1.261 |
| CB(O)O + CC=[N+]=[N-] = [N-]=[N+]=CCB(O)O + C (methane) | reverse of the exchange of groups with methane | -0.077 | 0.057 |